# Bond dissociation enthalpies, calculated (gas phase, 298.15 K, from a machine-learned potential, ±0.02 eV)

## CC(C)N1CCC(CO)C1

bond	radicals formed	bond dissociation enthalpy (eV)
O-H	CC(C)N1CCC(C[O])C1 + [H]	4.623
C-H	[CH2]C(C)N1CCC(CO)C1 + [H]	4.420
C-H	CC(C)N1CC[C](CO)C1 + [H]	4.321
C-H	CC(C)N1C[CH]C(CO)C1 + [H]	4.253
C-O	[CH2]C1CCN(C(C)C)C1 + [OH]	4.219
C-H	CC(C)N1CCC([CH]O)C1 + [H]	4.052
C-H	C[C](C)N1CCC(CO)C1 + [H]	4.024
C-H	CC(C)N1[CH]CC(CO)C1 + [H]	4.012
C-H	CC(C)N1[CH]C(CO)CC1 + [H]	4.005
C-C	CC(C)N1C[CH]CC1 + [CH2]O	3.771
C-C	[CH3] + C[CH]N1CCC(CO)C1	3.624
C-N	C[CH]C + OCC1CC[N]C1	3.474

## COC(=O)c1cccc(CCC(C)C)c1

bond	radicals formed	bond dissociation enthalpy (eV)
C-H	COC(=O)c1[c]ccc(CCC(C)C)c1 + [H]	4.939
C-H	COC(=O)c1[c]c(CCC(C)C)ccc1 + [H]	4.918
C-H	COC(=O)c1c[c]cc(CCC(C)C)c1 + [H]	4.887
C-H	COC(=O)c1cc[c]c(CCC(C)C)c1 + [H]	4.878
C-C	CO[C]=O + CC(C)CCc1c[c]ccc1	4.674
C-C	COC(=O)c1c[c]ccc1 + [CH2]CC(C)C	4.484
C-H	[CH2]C(C)CCc1cccc(C(=O)OC)c1 + [H]	4.401
C-O	C[O] + CC(C)CCc1cccc([C]=O)c1	4.354
C-H	COC(=O)c1cccc(C[CH]C(C)C)c1 + [H]	4.315
C-H	[CH2]OC(=O)c1cccc(CCC(C)C)c1 + [H]	4.299
C-H	COC(=O)c1cccc(CC[C](C)C)c1 + [H]	4.174
C-C	C[CH]CCc1cccc(C(=O)OC)c1 + [CH3]	3.830
C-C	[CH2]Cc1cccc(C(=O)OC)c1 + C[CH]C	3.819
C-H	COC(=O)c1cccc([CH]CC(C)C)c1 + [H]	3.799
C-O	[CH3] + CC(C)CCc1cccc(C([O])=O)c1	3.786
C-C	[CH2]c1cccc(C(=O)OC)c1 + [CH2]C(C)C	3.371